Bonds broken and formed, calculated (isolated molecules, 298.15 K, bond dissociation enthalpies in kcal/mol, ±0.5 kcal/mol):

C[SiH2]c1cccs1 + ClCl (chlorine) -> Cl (hydrogen chloride) + ClC[SiH2]c1cccs1
Broken: H-C in C[SiH2]c1cccs1 101.5, Cl-Cl in ClCl (chlorine) 57.8
Formed: H-Cl in Cl (hydrogen chloride) 103.0, C-Cl in ClC[SiH2]c1cccs1 80.5
ΔH = 159.3 - 183.5 = -24.2 kcal/mol